Calculated electron affinities of radicals (gas phase, 298.15 K, ±0.02 eV)

radical,anion,electron affinity (eV)
[NH]Cc1coc(Br)n1,[NH-]Cc1coc(Br)n1,1.095
CC(=O)[CH]C=CC(C)C,CC(=O)[CH-]C=CC(C)C,1.733
[CH2]C(=O)CC=CC(C)C,[CH2-]C(=O)CC=CC(C)C,1.956
CN=CC[O],CN=CC[O-],2.050
COC1CCC([S])C1,COC1CCC([S-])C1,2.194
O=C[C]1C=CC=C1,O=C[c-]1cccc1,2.662